Calculated vibrations of NCC(=O)Nc1cccc(CO)c1, C9H12N2O2 (gas phase, harmonic):

Harmonic vibrations (cm^-1): 26, 38, 69, 101, 111, 158, 220, 233, 258, 266, 314, 355, 413, 454, 484, 531, 545, 591, 632, 677, 706, 744, 791, 813, 869, 891, 914, 926, 947, 984, 1002, 1013, 1030, 1063, 1098, 1117, 1178, 1186, 1193, 1209, 1252, 1286, 1333, 1334, 1347, 1373, 1393, 1422, 1461, 1484, 1514, 1531, 1586, 1641, 1661, 1668, 1756, 3027, 3054, 3091, 3105, 3171, 3176, 3197, 3252, 3528, 3545, 3615, 3833
Zero-point energy: 129.8 kcal/mol
Entropy at 298.15 K (vibrations below 60 cm^-1 counted as 60): 471.2 J/(mol K)
Rotational constants (GHz): 1.404, 0.422, 0.332